# Acidities, calculated (gas phase, 298.15 K, from a machine-learned potential, ±2 kJ/mol)

## CCC(O)C=CC=O

ion formed: atom | deprotonation enthalpy (kJ/mol)
- CCC([O-])C=CC=O: O | 1504

## CC(=O)NC1CCCC1Br

- CC(=O)[N-]C1CCCC1Br: N | 1470
- [CH2-]C(=O)NC1CCCC1Br: C | 1559

## N=C(CS)OCB(O)O

- N=C(C[S-])OCB(O)O: S | 1401
- N=C(CS)OCB([O-])O: O | 1467